Enthalpies of homolysis (computed, isolated molecules, 298.15 K, some bonds left out, from a machine-learned potential, ±0.5 kcal/mol):

**CCC1CCCC(OC)O1**

bond: radicals formed; enthalpy of homolysis (kcal/mol)
C-C: [CH3] (methyl radical) + [CH2]C1CCCC(OC)O1; 91.0
C-C: [CH2]C (ethyl radical) + COC1CCC[CH]O1; 88.7
C-O: CCC1CCC[CH]O1 + C[O] (methoxy radical); 91.1
C-O: CCC1CCCC([O])O1 + [CH3] (methyl radical); 84.5
C-H: [CH2]CC1CCCC(OC)O1 + [H] (hydrogen atom); 102.1
C-H: C[CH]C1CCCC(OC)O1 + [H] (hydrogen atom); 100.2
C-H: CC[C]1CCCC(OC)O1 + [H] (hydrogen atom); 96.5
C-H: CCC1[CH]CCC(OC)O1 + [H] (hydrogen atom); 101.1
C-H: CCC1C[CH]CC(OC)O1 + [H] (hydrogen atom); 99.5
C-H: CCC1CC[CH]C(OC)O1 + [H] (hydrogen atom); 101.2
C-H: CCC1CCC[C](OC)O1 + [H] (hydrogen atom); 95.5
C-H: [CH2]OC1CCCC(CC)O1 + [H] (hydrogen atom); 97.5

**CCC1CCCC([N+](=O)[O-])O1**

C-C: [CH3] (methyl radical) + [CH2]C1CCCC([N+](=O)[O-])O1; 91.3
C-C: [CH2]C (ethyl radical) + O=[N+]([O-])C1CCC[CH]O1; 89.6
C-H: [CH2]CC1CCCC([N+](=O)[O-])O1 + [H] (hydrogen atom); 102.1
C-H: C[CH]C1CCCC([N+](=O)[O-])O1 + [H] (hydrogen atom); 100.0
C-H: CC[C]1CCCC([N+](=O)[O-])O1 + [H] (hydrogen atom); 96.5
C-H: CCC1[CH]CCC([N+](=O)[O-])O1 + [H] (hydrogen atom); 100.8
C-H: CCC1C[CH]CC([N+](=O)[O-])O1 + [H] (hydrogen atom); 99.7
C-N: CCC1CCC[CH]O1 + O=[N+][O-]; 60.5